Isomers, calculated (isolated molecules, 298.15 K):

C12H12F3NO (±0.3 kcal/mol):

isomer: enthalpy above the lowest of these (kcal/mol)
C=C[C@H](O)N/C=C\c1ccc(C(F)(F)F)cc1: 0.3
C=C[C@H](O)N/C=C/c1ccc(C(F)(F)F)cc1: 0.0

C6H13BBrNO3 (±0.5 kcal/mol):

C[C@H](Br)O[C@]1(B(O)O)CCCN1: 2.3
C[C@H]1O[C@](C)(B(O)O)NC[C@@H]1Br: 0.0

C11H21NO (±0.6 kcal/mol):

CC(C)(C)N1CCO[C@H](C2CC2)C1: 40.4
CC(C)(C)[C@H]1CN(C2CC2)CCO1: 37.7
CN(C)[C@H]1CC[C@H](C(C)(C)C)C1=O: 15.7
CC(C)[C@H]1C[C@@H](N(C)C)CCC1=O: 14.6
CC(C)[C@H]1CCC(=O)[C@H](N(C)C)C1: 14.5
CC(C)(C)[C@H]1C[C@@H](CN)CCC1=O: 2.5
CC(C)(C)[C@H]1CCC(=O)[C@@H](CN)C1: 0.7
CC(C)(C)[C@H]1NC(=O)[C@@H]1C(C)(C)C: 0.0

C12H16F2N2S (±0.7 kcal/mol):

C=C[C@H]1CCS[C@@H]1NCc1c[nH]cc1C(F)F: 38.4
C[C@]12CCc3nsnc3[C@H]1CC[C@H](C(F)F)C2: 0.0

C11H8ClNO4 (±0.3 kcal/mol):

O=C(O)[C@H]1C(=O)NC(=O)[C@H]1c1ccc(Cl)cc1: 2.6
O=C(O)[C@H]1C(=O)NC(=O)[C@@H]1c1ccc(Cl)cc1: 0.0

C14H15NO3 (±0.3 kcal/mol):

C#C[C@H]1CCC[C@H](/N=C/c2ccco2)[C@H]1C(=O)O: 4.5
C#C[C@H]1CCC[C@@H](/N=C/c2ccco2)[C@H]1C(=O)O: 3.7
C#C[C@H]1CCC[C@H](/N=C\c2ccco2)[C@@H]1C(=O)O: 2.4
C#C[C@H]1CCC[C@H](/N=C/c2ccco2)[C@@H]1C(=O)O: 0.0